# Conformers (calculated, isolated molecules, atoms numbered as in the SMILES, hydrogens last, ±0.004 eV)

## CO/C(C[N+](=O)[O-])=N/CCc1ccccc1

conformer: shape | relative energy (eV)
1: C1-O2-C3-C4 -178°; O2-C3-C4-N5 57°; C3-C4-N5-O6 -130°; C3-N8-C9-C10 -96°; N8-C9-C10-C11 67° | 0.000
2: C1-O2-C3-C4 -178°; O2-C3-C4-N5 90°; C3-C4-N5-O6 -139°; C3-N8-C9-C10 118°; N8-C9-C10-C11 -177° | 0.094
3: C1-O2-C3-C4 -177°; O2-C3-C4-N5 98°; C3-C4-N5-O6 -83°; C3-N8-C9-C10 110°; N8-C9-C10-C11 179° | 0.102
4: C1-O2-C3-C4 176°; O2-C3-C4-N5 -61°; C3-C4-N5-O6 132°; C3-N8-C9-C10 -87°; N8-C9-C10-C11 -54° | 0.117
5: C1-O2-C3-C4 176°; O2-C3-C4-N5 -75°; C3-C4-N5-O6 142°; C3-N8-C9-C10 101°; N8-C9-C10-C11 176° | 0.135

## CO/C(C[N+](=O)[O-])=N\CCc1ccccc1

1: C1-O2-C3-C4 -38°; O2-C3-C4-N5 92°; C3-C4-N5-O6 80°; C3-N8-C9-C10 -99°; N8-C9-C10-C11 65° | 0.000
2: C1-O2-C3-C4 -34°; O2-C3-C4-N5 180°; C3-C4-N5-O6 -87°; C3-N8-C9-C10 -100°; N8-C9-C10-C11 62° | 0.007
3: C1-O2-C3-C4 -7°; O2-C3-C4-N5 90°; C3-C4-N5-O6 -95°; C3-N8-C9-C10 -97°; N8-C9-C10-C11 64° | 0.020
4: C1-O2-C3-C4 -2°; O2-C3-C4-N5 -74°; C3-C4-N5-O6 174°; C3-N8-C9-C10 -160°; N8-C9-C10-C11 67° | 0.067
5: C1-O2-C3-C4 -93°; O2-C3-C4-N5 64°; C3-C4-N5-O6 -101°; C3-N8-C9-C10 -118°; N8-C9-C10-C11 67° | 0.098

## COC(=O)c1cc(OC(C)=O)nc(C(=O)OC)n1

1: C1-O2-C3-O4 0°; O2-C3-C5-C6 -178°; C6-C7-O8-C9 118°; C7-O8-C9-C10 169°; N12-C13-C14-O15 173° | 0.000
2: C1-O2-C3-O4 0°; O2-C3-C5-C6 176°; C6-C7-O8-C9 -81°; C7-O8-C9-C10 -178°; N12-C13-C14-O15 3° | 0.002
3: C1-O2-C3-O4 0°; O2-C3-C5-C6 -176°; C6-C7-O8-C9 83°; C7-O8-C9-C10 178°; N12-C13-C14-O15 179° | 0.007
4: C1-O2-C3-O4 -1°; O2-C3-C5-C6 -2°; C6-C7-O8-C9 -47°; C7-O8-C9-C10 178°; N12-C13-C14-O15 10° | 0.038
5: C1-O2-C3-O4 -1°; O2-C3-C5-C6 -1°; C6-C7-O8-C9 -47°; C7-O8-C9-C10 179°; N12-C13-C14-O15 -163° | 0.058

## C#C[C@H](NC(=O)c1ccccc1)C(=O)O

1: C2-C3-N4-C5 156°; C3-N4-C5-O6 9°; N4-C5-C7-C8 -155°; C2-C3-C13-O14 4°; C3-C13-O15-H24 -2°; hydrogen bond O15-H···O6 1.73 Å | 0.000
2: C2-C3-N4-C5 172°; C3-N4-C5-O6 -9°; N4-C5-C7-C8 -161°; C2-C3-C13-O14 100°; C3-C13-O15-H24 179° | 0.005
3: C2-C3-N4-C5 133°; C3-N4-C5-O6 -12°; N4-C5-C7-C8 151°; C2-C3-C13-O14 111°; C3-C13-O15-H24 178° | 0.039
4: C2-C3-N4-C5 178°; C3-N4-C5-O6 -7°; N4-C5-C7-C8 20°; C2-C3-C13-O14 -84°; C3-C13-O15-H24 -179° | 0.057
5: C2-C3-N4-C5 -54°; C3-N4-C5-O6 -10°; N4-C5-C7-C8 154°; C2-C3-C13-O14 -112°; C3-C13-O15-H24 4°; hydrogen bond O15-H···O6 1.69 Å | 0.062

## Oc1ccn[nH]1

1: H7-O1-C2-C3 -1° | 0.000
2: H7-O1-C2-C3 -178° | 0.120

## Nc1ccc([C@H]2N[C@H]2CCO)cc1

1: H14-N1-C2-C3 -157°; C4-C5-C6-N7 -1°; N7-C8-C9-C10 -58°; C8-C9-C10-O11 71°; C9-C10-O11-H25 -42°; hydrogen bond O11-H···N7 2.02 Å | 0.000
2: H14-N1-C2-C3 -156°; C4-C5-C6-N7 33°; N7-C8-C9-C10 15°; C8-C9-C10-O11 -62°; C9-C10-O11-H25 61°; hydrogen bond O11-H···N7 2.03 Å | 0.043
3: H14-N1-C2-C3 27°; C4-C5-C6-N7 3°; N7-C8-C9-C10 156°; C8-C9-C10-O11 62°; C9-C10-O11-H25 -177° | 0.082
4: H14-N1-C2-C3 155°; C4-C5-C6-N7 6°; N7-C8-C9-C10 158°; C8-C9-C10-O11 61°; C9-C10-O11-H25 66° | 0.094
5: H14-N1-C2-C3 27°; C4-C5-C6-N7 -176°; N7-C8-C9-C10 155°; C8-C9-C10-O11 179°; C9-C10-O11-H25 63° | 0.103